Reaction enthalpies from bond strengths (calculated, isolated molecules, 298.15 K, bond dissociation enthalpies in kJ/mol, machine-learned potential, ±2 kJ/mol)

CC(C)CC(C)C(F)(F)F + F (hydrogen fluoride) → CC(F)C(F)(F)F + CC(C)C (isobutane)
Broken: C-C in CC(C)CC(C)C(F)(F)F 376.2, F-H in F (hydrogen fluoride) 570.3
Formed: C-F in CC(F)C(F)(F)F 467.0, C-H in CC(C)C (isobutane) 425.8
ΔH = 946.5 - 892.8 = 53.7 kJ/mol